Bond strengths (calculated, gas phase, 298.15 K, ±0.5 kcal/mol)

**CC(=O)CC(=N)C1CCC1**

bond: radicals formed | bond dissociation enthalpy (kcal/mol)
C-C: [CH3] + N=C(C[C]=O)C1CCC1 | 85.2
C-C: C[C]=O + [CH2]C(=N)C1CCC1 | 75.0
C-C: [CH2]C(C)=O + N=[C]C1CCC1 | 82.8
C-C: CC(=O)C[C]=N + [CH]1CCC1 | 90.6
C-H: [CH2]C(=O)CC(=N)C1CCC1 + [H] | 96.2
C-H: CC(=O)[CH]C(=N)C1CCC1 + [H] | 88.7
N-H: CC(=O)CC(=[N])C1CCC1 + [H] | 91.3
C-H: CC(=O)CC(=N)[C]1CCC1 + [H] | 87.8
C-H: CC(=O)CC(=N)C1[CH]CC1 + [H] | 100.3
C-H: CC(=O)CC(=N)C1C[CH]C1 + [H] | 100.6

**CC(=O)CCC(=N)N**

C-C: [CH3] + N=C(N)CC[C]=O | 86.2
C-C: C[C]=O + [CH2]CC(=N)N | 85.5
C-C: [CH2]C(C)=O + [CH2]C(=N)N | 79.2
C-C: [CH2]CC(C)=O + N=[C]N | 91.5
C-N: CC(=O)CC[C]=N + [NH2] | 97.4
C-H: [CH2]C(=O)CCC(=N)N + [H] | 96.6
C-H: CC(=O)[CH]CC(=N)N + [H] | 91.8
C-H: CC(=O)C[CH]C(=N)N + [H] | 94.8
N-H: CC(=O)CCC(=[N])N + [H] | 95.7
N-H: CC(=O)CCC([NH])=N + [H] | 101.2

**CC(=O)CCC=N**

C-C: [CH3] + N=CCC[C]=O | 85.8
C-C: C[C]=O + [CH2]CC=N | 86.1
C-C: [CH2]C(C)=O + [CH2]C=N | 75.8
C-C: [CH2]CC(C)=O + [CH]=N | 91.1
C-H: [CH2]C(=O)CCC=N + [H] | 96.9
C-H: CC(=O)[CH]CC=N + [H] | 93.6
C-H: CC(=O)C[CH]C=N + [H] | 89.8
C-H: CC(=O)CC[C]=N + [H] | 96.7
N-H: CC(=O)CCC=[N] + [H] | 91.2

**CC(=O)NCC(=N)N(C)C**

C-C: [CH3] + CN(C)C(=N)CN[C]=O | 88.9
C-N: C[C]=O + CN(C)C(=N)C[NH] | 97.8
C-N: CC([NH])=O + [CH2]C(=N)N(C)C | 91.2
C-C: [CH2]NC(C)=O + CN(C)[C]=N | 83.0
C-N: CC(=O)NC[C]=N + C[N]C | 89.8
C-N: C[N]C(=N)CNC(C)=O + [CH3] | 79.3
C-H: [CH2]C(=O)NCC(=N)N(C)C + [H] | 100.4
N-H: CC(=O)[N]CC(=N)N(C)C + [H] | 109.7
C-H: CC(=O)N[CH]C(=N)N(C)C + [H] | 85.0
N-H: CC(=O)NCC(=[N])N(C)C + [H] | 96.9
C-H: [CH2]N(C)C(=N)CNC(C)=O + [H] | 91.5